One bond to hydrogen stretched or pressed, calculated positions (Å) and forces (eV/Å, ±0.009). Atoms in the order of the SMILES, hydrogens last

molecule,bond,relaxed length (Å),length (Å),"force on H, away from its neighbour (eV/Å)",energy above the relaxed shape (eV)
O=C[C@@H](/C=C/Cl)CCl,C7–H14,1.085,0.954,6.520,0.372

O=C[C@@H](/C=C/Cl)CCl

atom x y z Fx Fy Fz
O1 -1.489 2.218 -0.023 0.009 0.055 0.019
C2 -1.452 1.018 -0.116 0.016 -0.061 0.000
C3 -0.289 0.166 0.360 0.023 -0.062 -0.092
C4 0.286 -0.558 -0.822 -0.022 -0.032 -0.003
C5 0.243 -1.881 -0.939 -0.005 0.022 0.001
Cl6 0.895 -2.716 -2.296 0.000 -0.004 -0.001
C7 0.734 1.029 1.076 2.687 -3.282 -4.657
Cl8 1.996 0.016 1.822 0.015 -0.007 0.004
H9 -2.278 0.454 -0.583 -0.004 -0.003 -0.002
H10 -0.701 -0.572 1.057 0.007 0.009 -0.002
H11 0.749 0.040 -1.599 0.002 -0.006 0.008
H12 -0.188 -2.531 -0.192 0.003 0.005 -0.006
H13 1.225 1.710 0.388 0.035 -0.063 -0.076
H14 0.325 1.538 1.772 -2.766 3.427 4.809